# Conformers, computed (gas phase, atoms numbered as in the SMILES, hydrogens last, from a machine-learned potential, ±0.4 kJ/mol)

## NC(=O)c1nc[nH]n1

{"conformer": "1", "shape": "H9-N1-C2-O3 2°; N1-C2-C4-N5 1°", "delta_e_kj_per_mol": 0.00}
{"conformer": "2", "shape": "H9-N1-C2-O3 -179°; N1-C2-C4-N5 179°", "delta_e_kj_per_mol": 4.92}

## NCCON=O

{"conformer": "1", "shape": "H7-N1-C2-C3 -56°; N1-C2-C3-O4 -62°; C2-C3-O4-N5 108°; C3-O4-N5-O6 -178°", "delta_e_kj_per_mol": 0.00}
{"conformer": "2", "shape": "H7-N1-C2-C3 62°; N1-C2-C3-O4 -63°; C2-C3-O4-N5 -97°; C3-O4-N5-O6 176°", "delta_e_kj_per_mol": 0.18}
{"conformer": "3", "shape": "H7-N1-C2-C3 175°; N1-C2-C3-O4 64°; C2-C3-O4-N5 -124°; C3-O4-N5-O6 179°", "delta_e_kj_per_mol": 0.23}
{"conformer": "4", "shape": "H7-N1-C2-C3 -59°; N1-C2-C3-O4 -177°; C2-C3-O4-N5 -91°; C3-O4-N5-O6 177°", "delta_e_kj_per_mol": 4.29}
{"conformer": "5", "shape": "H7-N1-C2-C3 76°; N1-C2-C3-O4 -175°; C2-C3-O4-N5 -92°; C3-O4-N5-O6 178°", "delta_e_kj_per_mol": 4.38}

## P/C=C/Oc1ccccc1

{"conformer": "1", "shape": "H11-P1-C2-C3 135°; C2-C3-O4-C5 158°; C3-O4-C5-C6 151°", "delta_e_kj_per_mol": 0.00}
{"conformer": "2", "shape": "H11-P1-C2-C3 134°; C2-C3-O4-C5 0°; C3-O4-C5-C6 92°", "delta_e_kj_per_mol": 0.38}
{"conformer": "3", "shape": "H11-P1-C2-C3 3°; C2-C3-O4-C5 -156°; C3-O4-C5-C6 31°", "delta_e_kj_per_mol": 6.99}
{"conformer": "4", "shape": "H11-P1-C2-C3 -100°; C2-C3-O4-C5 4°; C3-O4-C5-C6 -102°", "delta_e_kj_per_mol": 7.92}

## P/C=C\Oc1ccccc1

{"conformer": "1", "shape": "H11-P1-C2-C3 -135°; C2-C3-O4-C5 152°; C3-O4-C5-C6 -31°", "delta_e_kj_per_mol": 0.00}
{"conformer": "2", "shape": "H11-P1-C2-C3 -142°; C2-C3-O4-C5 -157°; C3-O4-C5-C6 33°", "delta_e_kj_per_mol": 0.67}
{"conformer": "3", "shape": "H11-P1-C2-C3 21°; C2-C3-O4-C5 -158°; C3-O4-C5-C6 -148°", "delta_e_kj_per_mol": 3.10}